Calculated positions (Å) and forces (eV/Å, ±0.009), a distorted molecule. Atoms in the order of the SMILES, hydrogens last

**S[C@@H]1CC[C@H](c2cccs2)CC1**

Energy above the relaxed shape: 4.761 eV

Positions:
S1 -2.104 1.752 2.157
C2 -2.463 0.933 0.687
C3 -2.183 -0.499 0.623
C4 -0.729 -0.955 0.682
C5 0.053 -0.191 -0.529
C6 1.603 -0.647 -0.437
C7 2.205 -1.343 -1.387
C8 3.413 -1.639 -1.131
C9 3.992 -0.971 0.096
S10 2.469 -0.376 0.983
C11 -0.203 1.302 -0.503
C12 -1.532 1.689 -0.537
H13 -2.878 1.270 2.890
H14 -3.499 1.269 0.456
H15 -2.694 -0.835 1.466
H16 -2.494 -0.958 -0.330
H17 -0.519 -1.951 0.498
H18 -0.234 -0.535 1.621
H19 -0.373 -0.564 -1.418
H20 1.787 -1.660 -2.257
H21 4.184 -2.043 -1.808
H22 4.872 -1.235 0.682
H23 0.415 1.705 0.544
H24 0.483 1.758 -1.247
H25 -1.998 1.224 -1.637
H26 -1.754 2.815 -0.409

Forces:
S1 5.838 4.068 -2.284
C2 0.536 2.777 -4.367
C3 0.740 -1.884 -1.047
C4 1.642 5.189 -0.091
C5 1.392 -1.327 2.762
C6 -5.725 2.276 1.431
C7 -4.051 0.682 -1.135
C8 11.072 0.559 3.983
C9 -3.602 -1.895 -1.008
S10 2.680 -0.213 -1.487
C11 7.531 0.277 3.191
C12 -6.930 0.478 -0.853
H13 -4.773 -3.066 4.127
H14 0.564 -1.006 -0.257
H15 -1.136 -1.742 1.124
H16 -0.857 0.325 0.471
H17 -0.143 -2.118 0.229
H18 -0.572 -0.997 -0.947
H19 -0.208 -0.731 -1.377
H20 -1.622 -0.499 -2.277
H21 -0.796 -0.165 0.286
H22 -0.251 0.162 -0.377
H23 -1.897 -0.911 -2.405
H24 -0.756 -0.018 -0.032
H25 0.828 1.561 2.998
H26 0.493 -1.781 -0.659